Enthalpies of isomers, computed (gas phase, 298.15 K)

**C7H11NO2 (±0.8 kJ/mol)**

| isomer | ΔH relative to the lowest isomer listed (kJ/mol) |
| --- | --- |
| C=C[C@H](OC(C)=N)[C@H]1CO1 | 0.0 |
| C=C[C@H](OC(C)=N)[C@@H]1CO1 | 2.8 |

**C5H10O4 (±1.7 kJ/mol)**

| isomer | ΔH relative to the lowest isomer listed (kJ/mol) |
| --- | --- |
| O=C(O)CC[C@H](O)CO | 0.0 |
| CO[C@H](O)COC(C)=O | 53.7 |
| COC[C@H](O)OC(C)=O | 60.0 |
| O=CCC(O)(O)CCO | 61.2 |
| C[C@H](CCO)C(=O)OO | 257.9 |
| COO[C@H](C)CC(=O)O | 266.2 |

**C16H19N5O (±1.3 kJ/mol)**

| isomer | ΔH relative to the lowest isomer listed (kJ/mol) |
| --- | --- |
| CCc1cccc(CO[C@]23NCC[C@H]2Nc2nnncc23)c1 | 0.0 |
| CCc1cccc(CO[C@]23NCC[C@@H]2Nc2nnncc23)c1 | 68.1 |

**C16H19N5O (±4 kJ/mol)**

| isomer | ΔH relative to the lowest isomer listed (kJ/mol) |
| --- | --- |
| CC(=O)Nc1cccc2ncc(/N=C/[C@H]3CCCCN3)nc12 | 0.0 |
| O=C(C[C@H]1CC[C@H]2NCC[C@H]2C1)c1cc2ncnnc2cn1 | 152.1 |
| CCOc1cccc2cccc(CNc3ncc(NN)[nH]3)c12 | 153.2 |
| Cc1nncc(NO)c1C/N=C/c1cnc2c(c1)CCCC2 | 275.8 |
| C#Cc1ncnc(O[C@H]2C[C@H]3[C@@H](CC[C@@H]3C#C)[C@@H](N)N2C)n1 | 361.9 |